Bond dissociation enthalpies, calculated (isolated molecules, 298.15 K, from a machine-learned potential, ±2 kJ/mol):

COC(=O)C(CCC1CC1)CC(C)C:

bond: radicals formed, bond dissociation enthalpy (kJ/mol)
C-C: COC(=O)[CH]CCC1CC1 + [CH2]C(C)C, 346
C-C: COC(=O)[CH]CC(C)C + [CH2]CC1CC1, 349
C-O: [CH3] (methyl radical) + CC(C)CC(CCC1CC1)C([O])=O, 366
C-C: [CH2]C(CC(C)C)C(=O)OC + [CH2]C1CC1, 367
C-C: C[CH]CC(CCC1CC1)C(=O)OC + [CH3] (methyl radical), 369
C-C: [CH2]C(CCC1CC1)C(=O)OC + C[CH]C (isopropyl radical), 370
C-H: COC(=O)[C](CCC1CC1)CC(C)C + [H] (hydrogen atom), 388
C-C: CO[C]=O + CC(C)C[CH]CCC1CC1, 389
C-H: COC(=O)C(C[CH]C1CC1)CC(C)C + [H] (hydrogen atom), 402
C-H: COC(=O)C(CCC1CC1)C[C](C)C + [H] (hydrogen atom), 406
C-C: [CH2]CC(CC(C)C)C(=O)OC + [CH]1CC1, 413
C-H: [CH2]OC(=O)C(CCC1CC1)CC(C)C + [H] (hydrogen atom), 415
C-H: COC(=O)C([CH]C(C)C)CCC1CC1 + [H] (hydrogen atom), 417
C-H: COC(=O)C([CH]CC1CC1)CC(C)C + [H] (hydrogen atom), 417
C-O: C[O] (methoxy radical) + CC(C)CC([C]=O)CCC1CC1, 419
C-H: [CH2]C(C)CC(CCC1CC1)C(=O)OC + [H] (hydrogen atom), 426
C-H: COC(=O)C(CC[C]1CC1)CC(C)C + [H] (hydrogen atom), 445
C-H: COC(=O)C(CCC1[CH]C1)CC(C)C + [H] (hydrogen atom), 455

COC(=O)C(CCCN)CS(C)(=O)=O:

C-S: COC(=O)C(CCCN)C[S](=O)=O + [CH3] (methyl radical), 303
C-S: [CH2]C(CCCN)C(=O)OC + C[S](=O)=O, 304
C-C: [CH2]CC(CS(C)(=O)=O)C(=O)OC + [CH2]N, 344
C-C: COC(=O)[CH]CS(C)(=O)=O + [CH2]CCN, 345
C-C: COC(=O)[CH]CCCN + [CH2]S(C)(=O)=O, 354
C-N: [CH2]CCC(CS(C)(=O)=O)C(=O)OC + [NH2] (amino radical), 363
C-C: CO[C]=O + CS(=O)(=O)C[CH]CCCN, 372
C-O: [CH3] (methyl radical) + CS(=O)(=O)CC(CCCN)C([O])=O, 373
C-H: COC(=O)[C](CCCN)CS(C)(=O)=O + [H] (hydrogen atom), 374
C-C: [CH2]C(CS(C)(=O)=O)C(=O)OC + [CH2]CN, 379
C-H: COC(=O)C(CC[CH]N)CS(C)(=O)=O + [H] (hydrogen atom), 383
C-H: COC(=O)C([CH]CCN)CS(C)(=O)=O + [H] (hydrogen atom), 414
C-H: COC(=O)C(C[CH]CN)CS(C)(=O)=O + [H] (hydrogen atom), 414
C-H: [CH2]OC(=O)C(CCCN)CS(C)(=O)=O + [H] (hydrogen atom), 423
N-H: COC(=O)C(CCC[NH])CS(C)(=O)=O + [H] (hydrogen atom), 424
C-H: COC(=O)C([CH]S(C)(=O)=O)CCCN + [H] (hydrogen atom), 425
C-O: C[O] (methoxy radical) + CS(=O)(=O)CC([C]=O)CCCN, 428
C-H: [CH2]S(=O)(=O)CC(CCCN)C(=O)OC + [H] (hydrogen atom), 439

COC(=O)C(CCF)CC(C)C:

C-C: COC(=O)[CH]CCF + [CH2]C(C)C, 345
C-C: COC(=O)[CH]CC(C)C + [CH2]CF, 348
C-C: C[CH]CC(CCF)C(=O)OC + [CH3] (methyl radical), 364
C-C: [CH2]C(CCF)C(=O)OC + C[CH]C (isopropyl radical), 365
C-O: [CH3] (methyl radical) + CC(C)CC(CCF)C([O])=O, 368
C-H: COC(=O)[C](CCF)CC(C)C + [H] (hydrogen atom), 375
C-C: CO[C]=O + CC(C)C[CH]CCF, 385
C-C: [CH2]C(CC(C)C)C(=O)OC + [CH2]F, 385
C-H: COC(=O)C(CCF)C[C](C)C + [H] (hydrogen atom), 404
C-H: COC(=O)C([CH]C(C)C)CCF + [H] (hydrogen atom), 413
C-H: COC(=O)C(C[CH]F)CC(C)C + [H] (hydrogen atom), 414
C-H: [CH2]OC(=O)C(CCF)CC(C)C + [H] (hydrogen atom), 416
C-O: C[O] (methoxy radical) + CC(C)CC([C]=O)CCF, 418
C-H: COC(=O)C([CH]CF)CC(C)C + [H] (hydrogen atom), 419
C-H: [CH2]C(C)CC(CCF)C(=O)OC + [H] (hydrogen atom), 424
C-F: [CH2]CC(CC(C)C)C(=O)OC + [F] (fluorine atom), 470